Computed effects of one substituent (gas phase, 298.15 K, ±0.03 eV):

Bond dissociation enthalpy:

substituent,molecule,product,bond dissociation enthalpy (eV)
vinyl,C=CCNc1cccc(C(=O)OC)c1,C=C[CH]Nc1cccc(C(=O)OC)c1 + [H],3.352
chloro,COC(=O)c1cccc(NCCl)c1,COC(=O)c1cccc(N[CH]Cl)c1 + [H],4.116
methoxy,COCNc1cccc(C(=O)OC)c1,CO[CH]Nc1cccc(C(=O)OC)c1 + [H],4.051
isopropyl,COC(=O)c1cccc(NCC(C)C)c1,COC(=O)c1cccc(N[CH]C(C)C)c1 + [H],3.969
mercapto,COC(=O)c1cccc(NCS)c1,COC(=O)c1cccc(N[CH]S)c1 + [H],3.876
trifluoromethyl,COC(=O)c1cccc(NCC(F)(F)F)c1,COC(=O)c1cccc(N[CH]C(F)(F)F)c1 + [H],3.924
nitro,COC(=O)c1cccc(NC[N+](=O)[O-])c1,COC(=O)c1cccc(N[CH][N+](=O)[O-])c1 + [H],3.614
cyclopropyl,COC(=O)c1cccc(NCC2CC2)c1,COC(=O)c1cccc(N[CH]C2CC2)c1 + [H],3.922
acetoxy,COC(=O)c1cccc(NCOC(C)=O)c1,COC(=O)c1cccc(N[CH]OC(C)=O)c1 + [H],4.237
acetamido,COC(=O)c1cccc(NCNC(C)=O)c1,COC(=O)c1cccc(N[CH]NC(C)=O)c1 + [H],4.058
carboxy,COC(=O)c1cccc(NCC(=O)O)c1,COC(=O)c1cccc(N[CH]C(=O)O)c1 + [H],3.427
acetyl,COC(=O)c1cccc(NCC(C)=O)c1,COC(=O)c1cccc(N[CH]C(C)=O)c1 + [H],3.328

substituent,molecule,product,bond dissociation enthalpy (eV)
carboxy,N#CCC(=O)C(O)C(=O)O,[CH2]C#N + O=[C]C(O)C(=O)O,3.368
nitro,N#CCC(=O)C(O)[N+](=O)[O-],[CH2]C#N + O=[C]C(O)[N+](=O)[O-],3.339
methoxymethyl,COCC(O)C(=O)CC#N,COCC(O)[C]=O + [CH2]C#N,3.315
isopropyl,CC(C)C(O)C(=O)CC#N,CC(C)C(O)[C]=O + [CH2]C#N,3.270
H,N#CCC(=O)CO,[CH2]C#N + O=[C]CO,3.310
4-nitrophenyl,N#CCC(=O)C(O)c1ccc([N+](=O)[O-])cc1,[CH2]C#N + O=[C]C(O)c1ccc([N+](=O)[O-])cc1,3.351

Proton affinity:

substituent,molecule,product,proton affinity (eV)
carboxy,CC(=O)c1cccc(NC(=O)CC(=O)O)c1,CC(=O)c1cccc(NC(=[OH+])CC(=O)O)c1,9.228
acetamido,CC(=O)NCC(=O)Nc1cccc(C(C)=O)c1,CC(=O)NCC(=[OH+])Nc1cccc(C(C)=O)c1,9.507
vinyl,C=CCC(=O)Nc1cccc(C(C)=O)c1,C=CCC(=[OH+])Nc1cccc(C(C)=O)c1,9.293
aminomethyl,CC(=O)c1cccc(NC(=O)CCN)c1,CC(=O)c1cccc(NC(=[OH+])CCN)c1,9.800
formyl,CC(=O)c1cccc(NC(=O)CC=O)c1,CC(=O)c1cccc(NC(=[OH+])CC=O)c1,9.164
methoxy,COCC(=O)Nc1cccc(C(C)=O)c1,COCC(=[OH+])Nc1cccc(C(C)=O)c1,9.258
nitro,CC(=O)c1cccc(NC(=O)C[N+](=O)[O-])c1,CC(=O)c1cccc(NC(=[OH+])C[N+](=O)[O-])c1,8.818
methylsulfonyl,CC(=O)c1cccc(NC(=O)CS(C)(=O)=O)c1,CC(=O)c1cccc(NC(=[OH+])CS(C)(=O)=O)c1,9.054
cyclopropyl,CC(=O)c1cccc(NC(=O)CC2CC2)c1,CC(=O)c1cccc(NC(=[OH+])CC2CC2)c1,9.341
methylthio,CSCC(=O)Nc1cccc(C(C)=O)c1,CSCC(=[OH+])Nc1cccc(C(C)=O)c1,9.225
isopropyl,CC(=O)c1cccc(NC(=O)CC(C)C)c1,CC(=O)c1cccc(NC(=[OH+])CC(C)C)c1,9.265
mercapto,CC(=O)c1cccc(NC(=O)CS)c1,CC(=O)c1cccc(NC(=[OH+])CS)c1,9.107